Conformers (computed, gas phase, atoms numbered as in the SMILES, hydrogens last, ±0.1 kcal/mol)

CC(=O)CC[C@@H](C)[N+](=O)[O-]:

| conformer | shape | relative energy (kcal/mol) |
| --- | --- | --- |
| 1 | C1-C2-C4-C5 161°; C2-C4-C5-C6 -62°; C4-C5-C6-C7 -175°; C5-C6-N8-O9 100° | 0.00 |
| 2 | C1-C2-C4-C5 -177°; C2-C4-C5-C6 -176°; C4-C5-C6-C7 -177°; C5-C6-N8-O9 116° | 1.39 |
| 3 | C1-C2-C4-C5 -167°; C2-C4-C5-C6 86°; C4-C5-C6-C7 -56°; C5-C6-N8-O9 79° | 2.05 |
| 4 | C1-C2-C4-C5 171°; C2-C4-C5-C6 175°; C4-C5-C6-C7 -65°; C5-C6-N8-O9 -102° | 2.45 |

CC(=O)N[C@@H](C)CCC=O:

| conformer | shape | relative energy (kcal/mol) |
| --- | --- | --- |
| 1 | C1-C2-N4-C5 -178°; C2-N4-C5-C6 79°; N4-C5-C7-C8 59°; C5-C7-C8-C9 -88°; C7-C8-C9-O10 2°; hydrogen bond N4-H···O10 2.13 Å | 0.00 |
| 2 | C1-C2-N4-C5 -179°; C2-N4-C5-C6 139°; N4-C5-C7-C8 61°; C5-C7-C8-C9 -180°; C7-C8-C9-O10 2° | 1.39 |
| 3 | C1-C2-N4-C5 177°; C2-N4-C5-C6 160°; N4-C5-C7-C8 -63°; C5-C7-C8-C9 66°; C7-C8-C9-O10 -126° | 1.60 |
| 4 | C1-C2-N4-C5 -172°; C2-N4-C5-C6 86°; N4-C5-C7-C8 65°; C5-C7-C8-C9 -178°; C7-C8-C9-O10 2° | 2.12 |
| 5 | C1-C2-N4-C5 -172°; C2-N4-C5-C6 87°; N4-C5-C7-C8 67°; C5-C7-C8-C9 75°; C7-C8-C9-O10 6° | 2.36 |

CC(=O)N[C@@H](C)CCCN:

| conformer | shape | relative energy (kcal/mol) |
| --- | --- | --- |
| 1 | C1-C2-N4-C5 175°; C2-N4-C5-C6 77°; N4-C5-C7-C8 -76°; C5-C7-C8-C9 55°; C7-C8-C9-N10 51°; hydrogen bond N4-H···N10 2.07 Å | 0.00 |
| 2 | C1-C2-N4-C5 178°; C2-N4-C5-C6 160°; N4-C5-C7-C8 163°; C5-C7-C8-C9 -58°; C7-C8-C9-N10 -52°; hydrogen bond N10-H···O3 2.29 Å | 0.95 |
| 3 | C1-C2-N4-C5 -176°; C2-N4-C5-C6 80°; N4-C5-C7-C8 68°; C5-C7-C8-C9 -165°; C7-C8-C9-N10 69° | 1.82 |
| 4 | C1-C2-N4-C5 178°; C2-N4-C5-C6 134°; N4-C5-C7-C8 63°; C5-C7-C8-C9 -174°; C7-C8-C9-N10 66° | 1.88 |
| 5 | C1-C2-N4-C5 -176°; C2-N4-C5-C6 88°; N4-C5-C7-C8 58°; C5-C7-C8-C9 55°; C7-C8-C9-N10 59° | 2.20 |

CC(=O)N[C@@H](C)CCS(C)(=O)=O:

| conformer | shape | relative energy (kcal/mol) |
| --- | --- | --- |
| 1 | C1-C2-N4-C5 179°; C2-N4-C5-C6 81°; N4-C5-C7-C8 57°; C5-C7-C8-S9 -110°; C7-C8-S9-C10 175°; hydrogen bond N4-H···O12 2.03 Å | 0.00 |
| 2 | C1-C2-N4-C5 180°; C2-N4-C5-C6 161°; N4-C5-C7-C8 172°; C5-C7-C8-S9 -56°; C7-C8-S9-C10 -47° | 0.19 |
| 3 | C1-C2-N4-C5 177°; C2-N4-C5-C6 156°; N4-C5-C7-C8 -78°; C5-C7-C8-S9 66°; C7-C8-S9-C10 51°; hydrogen bond N4-H···O12 2.10 Å | 0.35 |
| 4 | C1-C2-N4-C5 -174°; C2-N4-C5-C6 -67°; N4-C5-C7-C8 44°; C5-C7-C8-S9 56°; C7-C8-S9-C10 55° | 0.90 |
| 5 | C1-C2-N4-C5 -175°; C2-N4-C5-C6 92°; N4-C5-C7-C8 -79°; C5-C7-C8-S9 81°; C7-C8-S9-C10 173°; hydrogen bond N4-H···O12 1.99 Å | 1.31 |

CC(=O)NCC[C@@H](C)C=O:

| conformer | shape | relative energy (kcal/mol) |
| --- | --- | --- |
| 1 | C1-C2-N4-C5 173°; C2-N4-C5-C6 -86°; N4-C5-C6-C7 69°; C5-C6-C7-C8 162°; C6-C7-C9-O10 -22° | 0.00 |
| 2 | C1-C2-N4-C5 -178°; C2-N4-C5-C6 127°; N4-C5-C6-C7 -57°; C5-C6-C7-C8 -45°; C6-C7-C9-O10 7°; hydrogen bond N4-H···O10 2.28 Å | 0.35 |